**Conformers of CC(=O)NCC[C@H](C)Cl, computed (isolated molecules, atoms numbered as in the SMILES, hydrogens last, ±0.4 kJ/mol)**

conformer: shape, ΔE (kJ/mol)
1: C1-C2-N4-C5 179°; C2-N4-C5-C6 75°; N4-C5-C6-C7 55°; C5-C6-C7-C8 179°, 0.00
2: C1-C2-N4-C5 178°; C2-N4-C5-C6 -76°; N4-C5-C6-C7 175°; C5-C6-C7-C8 -176°, 3.22
3: C1-C2-N4-C5 177°; C2-N4-C5-C6 98°; N4-C5-C6-C7 -66°; C5-C6-C7-C8 -69°, 3.67
4: C1-C2-N4-C5 173°; C2-N4-C5-C6 -82°; N4-C5-C6-C7 -87°; C5-C6-C7-C8 -179°, 6.27
5: C1-C2-N4-C5 -177°; C2-N4-C5-C6 78°; N4-C5-C6-C7 -179°; C5-C6-C7-C8 58°, 6.80